Deprotonation enthalpies, computed (isolated molecules, 298.15 K, ±1.9 kJ/mol):

O=Cc1cnc(S)nc1

ion formed: atom; deprotonation enthalpy (kJ/mol)
O=Cc1cnc([S-])nc1: S; 1369

SCC=CBr

[S-]CC=CBr: S; 1450

N#Cc1csc(S)n1

N#Cc1csc([S-])n1: S; 1330

OCC(Cl)C1CCC1

[O-]CC(Cl)C1CCC1: O; 1533

c1onc2c1NCO2

c1onc2c1[N-]CO2: N; 1471

C=C(C)CC(=O)CO

C=C(C)[CH-]C(=O)CO: C; 1447
C=C(C)CC(=O)[CH-]O: C; 1500
C=C(C)CC(=O)C[O-]: O; 1526

NC#CCCC(=O)O

NC#CCCC(=O)[O-]: O; 1441
NC#CC[CH-]C(=O)O: C; 1541